**Enthalpies of isomers, calculated (isolated molecules, 298.15 K)**

C7H12O (±0.8 kJ/mol):

| isomer | enthalpy above the lowest of these (kJ/mol) |
| --- | --- |
| CC(=O)/C=C/C(C)C | 0 |
| CC(=O)/C=C\C(C)C | 9 |

C2HF3N4 (±1.7 kJ/mol):

| isomer | enthalpy above the lowest of these (kJ/mol) |
| --- | --- |
| FC(F)(F)c1nn[nH]n1 | 0 |
| FC(F)(F)c1nnn[nH]1 | 10 |
| FC(F)(F)n1ncnn1 | 21 |
| FC(F)(F)n1cnnn1 | 24 |
| Fc1nnn(C(F)F)n1 | 60 |
| Fc1nnnn1C(F)F | 79 |

C5H9BrOS (±0.8 kJ/mol):

| isomer | enthalpy above the lowest of these (kJ/mol) |
| --- | --- |
| CS[C@@H]1CO[C@@H](Br)C1 | 0 |
| CS[C@@H]1CO[C@H](Br)C1 | 2 |

C9H17ClO (±0.9 kJ/mol):

| isomer | enthalpy above the lowest of these (kJ/mol) |
| --- | --- |
| CC(C)(C)CC[C@@H](Cl)[C@@H]1CO1 | 0 |
| CC(C)(C)CC[C@@H](Cl)[C@H]1CO1 | 5 |

C12H21ClFNO4S (±1.3 kJ/mol):

| isomer | enthalpy above the lowest of these (kJ/mol) |
| --- | --- |
| CC1(O[C@@]2(C)C[C@@](O)(F)[C@H](S(=O)(=O)CN)C[C@@H]2Cl)CC1 | 0 |
| CC1(O[C@@]2(C)C[C@@](O)(F)[C@H](S(=O)(=O)CN)C[C@H]2Cl)CC1 | 0 |
| CC1(O[C@@]2(C)C[C@](O)(F)[C@H](S(=O)(=O)CN)C[C@H]2Cl)CC1 | 16 |
| CC1(O[C@@]2(C)C[C@@](O)(F)[C@@H](S(=O)(=O)CN)C[C@@H]2Cl)CC1 | 26 |

C10H14O3 (±1 kJ/mol):

| isomer | enthalpy above the lowest of these (kJ/mol) |
| --- | --- |
| C=C[C@@H](CC(C)=O)O/C=C\[C@@H]1CO1 | 0 |
| C=C[C@@H](CC(C)=O)O/C=C\[C@H]1CO1 | 1 |
| C=C[C@@H](CC(C)=O)O/C=C/[C@@H]1CO1 | 3 |
| C=C[C@@H](CC(C)=O)O/C=C/[C@H]1CO1 | 3 |